**Heats of reaction (computed, isolated molecules, 298.15 K, ±0.8 kcal/mol)**

reaction: heat of reaction (kcal/mol); Gibbs energy of reaction (kcal/mol)
Cc1cccc(C=CCBr)c1 + Cl = Cc1cccc(C=CCCl)c1 + Br: 2.8; 2.5
Cc1cccc(C=CCBr)c1 + Br = Cc1cccc(CC(Br)CBr)c1: -15.5; -3.8
Cc1cccc(C=CCBr)c1 + BrBr = Cc1cccc(C(Br)C(Br)CBr)c1: -24.9; -12.5
Cc1cccc(C=CCBr)c1 + O = Cc1cccc(C(O)CCBr)c1: -8.7; 3.0
Cc1cccc(C=CCBr)c1 + ClCl = Cc1cc(Cl)cc(C=CCBr)c1 + Cl: -29.4; -28.8
Cc1cccc(C=CCBr)c1 + N = Cc1cccc(C=CCN)c1 + Br: 5.7; 6.1
Cc1cccc(C=CCBr)c1 + ClCl = Cc1cccc(C=CC(Cl)Br)c1 + Cl: -26.0; -25.2
Cc1cccc(C=CCBr)c1 + O[N+](=O)[O-] = Cc1ccc([N+](=O)[O-])c(C=CCBr)c1 + O: -27.5; -25.9
Cc1cccc(C=CCC#N)c1 + ClCl = Cc1cc(Cl)cc(C=CCC#N)c1 + Cl: -29.6; -29.0
Cc1cccc(C=CCC#N)c1 + [H][H] = Cc1cccc(CCCC#N)c1: -28.4; -19.2
Cc1cccc(C=CCC#N)c1 + O = Cc1cccc(C=CCC(N)=O)c1: -17.9; -6.7
Cc1cccc(C=CCC#N)c1 + ClCl = N#CCC=Cc1cccc(CCl)c1 + Cl: -27.0; -25.8
Cc1cccc(C=CCC#N)c1 + O[N+](=O)[O-] = Cc1ccc([N+](=O)[O-])c(C=CCC#N)c1 + O: -26.9; -25.3
Cc1cccc(C=CCC#N)c1 + C = CC#N + CC=Cc1cccc(C)c1: 1.0; -0.6
Cc1cccc(C=CCC#N)c1 + Br = Cc1cccc(C(Br)CCC#N)c1: -15.7; -4.3
Cc1cccc(C=CCC#N)c1 + C=CC=C = Cc1cccc(C2CC=CCC2CC#N)c1: -39.9; -24.4
Cc1cccc(C=CCC(F)(F)F)c1 + [H][H] = Cc1cccc(CCCC(F)(F)F)c1: -27.3; -18.1
Cc1cccc(C=CCC(F)(F)F)c1 + Cl = Cc1cccc(CC(Cl)CC(F)(F)F)c1: -11.5; -0.1
Cc1cccc(C=CCC(F)(F)F)c1 + C=CC=C = Cc1cccc(C2CC=CCC2CC(F)(F)F)c1: -37.4; -21.9
Cc1cccc(C=CCC(F)(F)F)c1 + O[N+](=O)[O-] = Cc1cc(C=CCC(F)(F)F)cc([N+](=O)[O-])c1 + O: -30.4; -28.9
Cc1cccc(C=CCC(F)(F)F)c1 + O[N+](=O)[O-] = Cc1cccc(C=CCC(F)(F)F)c1[N+](=O)[O-] + O: -26.5; -24.4
Cc1cccc(C=CCC(F)(F)F)c1 + BrBr = Cc1cccc(C(Br)C(Br)CC(F)(F)F)c1: -23.0; -10.5
Cc1cccc(C=CCC(F)(F)F)c1 + ClCl = FC(F)(F)CC=Cc1cccc(CCl)c1 + Cl: -27.0; -25.8
Cc1cccc(C=CCC(F)(F)F)c1 + O = Cc1cccc(C(O)CCC(F)(F)F)c1: -8.9; 2.6
Cc1cccc(C=CCC2CC2)c1 + Br = Cc1cccc(CC(Br)CC2CC2)c1: -16.4; -5.1
Cc1cccc(C=CCC2CC2)c1 + C = C=Cc1cccc(C)c1 + CCC1CC1: 5.2; 3.0
Cc1cccc(C=CCC2CC2)c1 + ClCl = Cc1cccc(C=CCC2(Cl)CC2)c1 + Cl: -30.3; -29.2
Cc1cccc(C=CCC2CC2)c1 + O[N+](=O)[O-] = Cc1cc(C=CCC2CC2)cc([N+](=O)[O-])c1 + O: -31.3; -29.8
Cc1cccc(C=CCC2CC2)c1 + Br = Cc1cccc(C(Br)CCC2CC2)c1: -15.0; -3.7
Cc1cccc(C=CCC2CC2)c1 + O[N+](=O)[O-] = Cc1ccc([N+](=O)[O-])c(C=CCC2CC2)c1 + O: -27.7; -25.8
Cc1cccc(C=CCC2CC2)c1 + [H][H] = Cc1cccc(C=CCC(C)C)c1: -38.1; -30.1
Cc1cccc(C=CCC2CC2)c1 + ClCl = Cc1cc(Cl)cc(C=CCC2CC2)c1 + Cl: -29.9; -29.3
Cc1cccc(C=CCC=O)c1 + [H][H] = Cc1cccc(C=CCCO)c1: -18.5; -9.4
Cc1cccc(C=CCC=O)c1 + Cl = Cc1cccc(C(Cl)CCC=O)c1: -14.0; -2.4
Cc1cccc(C=CCC=O)c1 + Br = Cc1cccc(C(Br)CCC=O)c1: -16.2; -4.5
Cc1cccc(C=CCC=O)c1 + O[N+](=O)[O-] = Cc1cc(C=CCC=O)ccc1[N+](=O)[O-] + O: -29.1; -26.6
Cc1cccc(C=CCC=O)c1 + O = Cc1cccc(CC(O)CC=O)c1: -11.5; 0.7
Cc1cccc(C=CCC=O)c1 + CO = COC(O)CC=Cc1cccc(C)c1: -14.0; -0.5
Cc1cccc(C=CCC=O)c1 + CN = CN=CCC=Cc1cccc(C)c1 + O: -5.2; -3.5
Cc1cccc(C=CCC=O)c1 + [H][H] = Cc1cccc(CCCC=O)c1: -27.6; -18.1
Cc1cccc(C=CCCN)c1 + Br = Cc1cccc(CC(Br)CCN)c1: -15.2; -4.0
Cc1cccc(C=CCCN)c1 + ClCl = NCCC=Cc1cccc(CCl)c1 + Cl: -27.2; -26.0
Cc1cccc(C=CCCN)c1 + O = Cc1cccc(C(O)CCCN)c1: -6.6; 4.7
Cc1cccc(C=CCCN)c1 + O = Cc1cccc(CC(O)CCN)c1: -11.1; 1.1
Cc1cccc(C=CCCN)c1 + O[N+](=O)[O-] = Cc1cc(C=CCCN)cc([N+](=O)[O-])c1 + O: -30.9; -29.3
Cc1cccc(C=CCCN)c1 + ClCl = Cc1cccc(C=CC(Cl)CN)c1 + Cl: -31.2; -30.5
Cc1cccc(C=CCCN)c1 + [H][H] = Cc1cccc(CCCCN)c1: -25.0; -16.4
Cc1cccc(C=CCCN)c1 + O[N+](=O)[O-] = Cc1cc(C=CCCN)ccc1[N+](=O)[O-] + O: -29.1; -26.7